Computed conformers (gas phase, atoms numbered as in the SMILES, hydrogens last, ±0.1 kcal/mol):

C#Cc1cc2nnc(S)nc2cc1Br:

{"conformer": "1", "shape": "N7-C8-S9-H17 0°", "delta_e_kcal_per_mol": 0.00}
{"conformer": "2", "shape": "N7-C8-S9-H17 180°", "delta_e_kcal_per_mol": 0.34}

C#CC/C=C\C=N/CC#N:

{"conformer": "1", "shape": "C2-C3-C4-C5 124°; C4-C5-C6-N7 -178°; C6-N7-C8-C9 -71°", "delta_e_kcal_per_mol": 0.00}
{"conformer": "2", "shape": "C2-C3-C4-C5 126°; C4-C5-C6-N7 174°; C6-N7-C8-C9 -66°", "delta_e_kcal_per_mol": 0.01}
{"conformer": "3", "shape": "C2-C3-C4-C5 123°; C4-C5-C6-N7 175°; C6-N7-C8-C9 72°", "delta_e_kcal_per_mol": 0.16}
{"conformer": "4", "shape": "C2-C3-C4-C5 125°; C4-C5-C6-N7 180°; C6-N7-C8-C9 179°", "delta_e_kcal_per_mol": 0.70}